Distorted molecules, computed positions (Å) and forces (eV/Å, ±0.009). Atoms in the order of the SMILES, hydrogens last

**CC#C[C@@H](O)[C@H](O)COc1ccccc1**

Energy above the relaxed shape: 0.633 eV

Positions:
C1 2.688 -3.425 -1.549
C2 2.486 -1.957 -1.454
C3 2.318 -0.761 -1.407
C4 2.132 0.696 -1.317
O5 3.032 1.350 -2.127
C6 0.684 1.020 -1.893
O7 0.519 2.407 -1.934
C8 -0.419 0.453 -1.006
O9 -0.342 1.060 0.222
C10 -1.240 0.700 1.198
C11 -1.181 1.349 2.391
C12 -2.034 1.053 3.446
C13 -3.065 0.097 3.217
C14 -3.124 -0.534 2.018
C15 -2.289 -0.270 0.975
H16 3.264 -3.677 -2.415
H17 3.281 -3.735 -0.634
H18 1.756 -3.935 -1.594
H19 2.164 1.019 -0.343
H20 2.694 2.245 -2.272
H21 0.602 0.696 -2.883
H22 0.298 2.747 -1.046
H23 -1.398 0.625 -1.466
H24 -0.305 -0.658 -0.932
H25 -0.413 2.111 2.530
H26 -1.979 1.533 4.379
H27 -3.744 -0.165 4.040
H28 -3.898 -1.334 1.864
H29 -2.379 -0.780 0.035

Forces:
C1 1.148 1.109 1.693
C2 -0.090 -0.442 -0.295
C3 0.404 0.046 0.243
C4 -2.342 -1.503 -2.954
O5 1.176 0.796 -0.659
C6 0.264 0.299 3.093
O7 0.082 1.416 0.175
C8 -0.183 -2.096 -1.554
O9 0.156 0.729 1.661
C10 -1.698 -1.641 -1.939
C11 0.987 1.187 1.459
C12 -1.540 -1.550 -1.627
C13 1.006 1.273 2.231
C14 -2.132 -2.188 -0.743
C15 2.394 1.574 -0.259
H16 0.328 -0.065 -0.502
H17 -0.816 0.084 -1.072
H18 -0.683 -0.442 0.123
H19 0.147 0.736 2.497
H20 0.007 -0.278 0.107
H21 -0.006 -0.812 -1.416
H22 0.183 -0.503 -0.587
H23 0.013 0.192 -0.081
H24 0.046 0.718 0.075
H25 -0.126 -0.231 -0.087
H26 0.245 0.618 0.882
H27 0.302 0.135 -0.529
H28 0.752 0.956 0.173
H29 -0.025 -0.118 -0.108

**NC[C@@H](O)S**

Energy above the relaxed shape: 4.200 eV

Positions:
N1 -0.732 0.992 -0.934
C2 -0.116 0.889 0.491
C3 0.262 -0.690 0.554
O4 -0.657 -1.657 0.276
S5 1.893 -0.996 -0.605
H6 -1.608 1.587 -0.836
H7 -0.224 0.927 -1.624
H8 -0.857 1.103 1.143
H9 0.625 1.441 0.310
H10 0.757 -0.794 1.619
H11 -0.982 -1.300 -0.372
H12 1.740 -2.151 -0.364

Forces:
N1 -9.457 1.267 11.651
C2 -4.127 -7.881 -5.748
C3 4.269 1.833 3.304
O4 5.645 -4.251 10.894
S5 -0.952 6.017 -0.193
H6 2.183 -1.135 -1.383
H7 6.305 -0.120 -8.692
H8 -1.816 0.977 2.239
H9 6.388 4.248 0.637
H10 -1.225 -0.477 -2.022
H11 -6.718 5.235 -11.691
H12 -0.494 -5.711 1.005

**C=CC[C@@H]1CC[C@@H](c2ccc(F)cc2)C1**

Energy above the relaxed shape: 0.531 eV

Positions:
C1 0.658 -2.319 -3.720
C2 1.286 -1.230 -3.117
C3 2.091 -1.386 -1.885
C4 1.505 -0.538 -0.774
C5 2.270 -0.558 0.537
C6 1.339 0.099 1.527
C7 -0.081 -0.367 1.134
C8 -1.183 0.664 1.297
C9 -1.233 1.766 0.516
C10 -2.172 2.766 0.716
C11 -3.114 2.606 1.712
F12 -4.044 3.534 1.926
C13 -3.075 1.459 2.557
C14 -2.101 0.514 2.310
C15 0.094 -0.906 -0.342
H16 0.073 -2.202 -4.644
H17 0.673 -3.278 -3.335
H18 1.287 -0.277 -3.602
H19 2.076 -2.447 -1.522
H20 3.117 -1.119 -2.039
H21 1.511 0.501 -1.120
H22 3.266 -0.070 0.496
H23 2.411 -1.598 0.838
H24 1.537 -0.072 2.578
H25 1.367 1.219 1.395
H26 -0.336 -1.267 1.760
H27 -0.484 1.948 -0.278
H28 -2.232 3.667 0.099
H29 -3.797 1.360 3.321
H30 -2.087 -0.375 2.962
H31 -0.006 -1.985 -0.372
H32 -0.701 -0.435 -1.019

Forces:
C1 0.499 4.099 -0.380
C2 -0.901 -3.426 -1.563
C3 -0.808 -1.000 1.033
C4 0.276 0.794 0.232
C5 0.835 -0.144 0.296
C6 -0.673 1.850 -0.159
C7 -0.206 -1.514 -0.241
C8 1.347 -1.794 0.525
C9 0.766 1.742 -1.589
C10 -0.863 0.785 -0.180
C11 0.623 -1.630 0.964
F12 -0.220 0.272 -0.021
C13 0.178 1.582 -1.631
C14 -0.772 -0.728 1.256
C15 -1.314 1.333 -0.550
H16 0.381 0.128 0.488
H17 0.219 -1.637 0.986
H18 -0.210 0.471 -0.165
H19 0.033 0.669 -0.493
H20 0.679 0.248 -0.180
H21 -0.098 0.130 -0.034
H22 -0.546 -0.320 -0.057
H23 0.193 -0.146 -0.021
H24 0.214 -0.202 0.126
H25 0.102 -0.939 0.057
H26 0.084 0.916 -0.413
H27 -0.436 -0.333 0.491
H28 0.193 -0.421 0.172
H29 -0.589 -0.140 0.696
H30 0.158 0.479 -0.473
H31 -0.218 -0.235 -0.002
H32 1.077 -0.889 0.831